## Proton affinities of FC(F)(F)C1CCS1 (computed, isolated molecules, 298.15 K, ±1.9 kJ/mol)

ion formed	atom	proton affinity (kJ/mol)
FC(F)(F)C1CC[SH+]1	S	786.2